# Bonds broken and formed, computed (gas phase, 298.15 K, bond dissociation enthalpies in kJ/mol, from a machine-learned potential, ±2 kJ/mol)

C1CC2CCSC2C1 + methane (C) → CC12CCCC1CCS2 + hydrogen ([H][H]): ΔH 40 kJ/mol
  broken: C-H in C1CC2CCSC2C1 387, C-H in methane (C) 438
  formed: C-C in CC12CCCC1CCS2 350, H-H in hydrogen ([H][H]) 435

CS(=O)(=O)C(N)(O)CF + hydrogen sulfide (S) → NS + CS(=O)(=O)C(O)CF: ΔH 73 kJ/mol
  broken: N-C in CS(=O)(=O)C(N)(O)CF 354, S-H in hydrogen sulfide (S) 380
  formed: N-S in NS 279, C-H in CS(=O)(=O)C(O)CF 382